**Computed geometry of O=[N+]([O-])[C@H]1NCCCCO1, C5H10N2O3 (gas phase, Å, at the energy minimum)**

Rotational constants (GHz): 2.660, 0.973, 0.869

20
C5H10N2O3
H -2.47 -0.08 -1.26
H -2.57 0.26 1.22
H -0.41 -0.90 1.84
H -1.63 1.49 0.39
H -0.58 0.72 2.50
H 0.77 1.41 0.48
O 2.33 1.31 -1.10
C 1.44 -0.45 0.18
N 2.59 0.25 -0.55
H -0.50 -0.86 -2.37
C -1.64 0.43 0.66
H -1.86 -1.46 -0.37
C -1.66 -0.42 -0.61
O 0.66 -1.12 -0.76
O 3.66 -0.33 -0.58
C -0.37 -0.37 -1.41
N 0.83 0.54 0.99
H 1.92 -1.23 0.77
C -0.46 0.16 1.57
H -0.04 0.66 -1.60